# Calculated tautomers (isolated molecules, 298.15 K, from a machine-learned potential, ±0.4 kcal/mol)

tautomer A: tautomer B, ΔH (A to B) (kcal/mol), ΔG (A to B) (kcal/mol)
CC(=O)SCC#N: C=C(O)SCC#N, 20.1, 20.7
CC(=O)c1cnc[nH]1: C=C(O)c1c[nH]cn1, 12.7, 13.6
CC(=O)c1cnc[nH]1: CC(=O)c1c[nH]cn1, 1.6, 1.8
CC(=O)c1cnc[nH]1: CC(=O)C1C=NC=N1, 23.4, 23.5
CC(=O)c1cnc[nH]1: CC(O)=C1C=NC=N1, 15.6, 16.3
O=C(CCO)N=CBr: OCC=C(O)N=CBr, 14.0, 13.7
NCc1c[nH]cn1: NCc1cnc[nH]1, -0.4, -0.2
C=NOC(=O)CN(C)C: C=NOC(O)=CN(C)C, 18.0, 17.8